## Computed tautomeric equilibria (gas phase, 298.15 K, ±1.7 kJ/mol)

| tautomer A | tautomer B | ΔH (A to B) (kJ/mol) | ΔG (A to B) (kJ/mol) |
| --- | --- | --- | --- |
| CC(=O)C(C)=S | C=C(O)C(C)=S | 18 | 22 |
| CC(=O)C(C)=S | C=C(O)C(=C)S | 53 | 55 |
| CC(=O)C(C)=S | C=C(S)C(C)=O | -4 | -2 |
| C=CC=C[N+](=O)[O-] | C=CC=C=[N+]([O-])O | 177 | 174 |
| COc1ncc(N)nn1 | COc1ncc(=N)[nH]n1 | 41 | 40 |
| CCCNC(=O)CC=O | CCCN=C(O)C=CO | 49 | 55 |
| CCCNC(=O)CC=O | CCCNC(O)=CC=O | 14 | 19 |
| CCCNC(=O)CC=O | CCCN=C(O)CC=O | 61 | 63 |
| CCCNC(=O)CC=O | CCCNC(=O)C=CO | -10 | -6 |
| O=C1CC(CF)C(=O)N1 | O=C1NC(O)=CC1CF | 101 | 99 |
| O=C1CC(CF)C(=O)N1 | OC1=NC(O)=C(CF)C1 | 131 | 129 |
| O=C1CC(CF)C(=O)N1 | OC1=CC(CF)C(O)=N1 | 142 | 142 |
| O=C1CC(CF)C(=O)N1 | O=C1N=C(O)CC1CF | 67 | 66 |
| O=C(C[N+](=O)[O-])OCS | [O-][N+](O)=C=C(O)OCS | 249 | 248 |
| O=C(C[N+](=O)[O-])OCS | O=[N+]([O-])C=C(O)OCS | 44 | 49 |
| O=C(C[N+](=O)[O-])OCS | O=C(C=[N+]([O-])O)OCS | 31 | 33 |